Computed reaction thermochemistry (isolated molecules, 298.15 K, ±0.03 eV):

reaction	reaction enthalpy (eV)
CC + COC(=O)CCl → COC(=O)C(C)Cl + C	-0.270
CC(Cl)C(=O)O + CO → COC(=O)C(C)Cl + O	-0.236
CC(Cl)C(=O)OCCl + Cl → COC(=O)C(C)Cl + ClCl	1.206
C=CC(=O)OC + Cl → COC(=O)C(C)Cl	-0.553
CCOCC(=O)OC + CN → COC(=O)COCCN + C	-0.226
CCN + COCC(=O)OC → COC(=O)COCCN + C	-0.289
CO + NCCOCC(=O)O → COC(=O)COCCN + O	-0.139
COC(=O)COC(Cl)CN + Cl → COC(=O)COCCN + ClCl	1.532
C=Cc1c(Cl)cc(CO)nc1C + Cl → C=Cc1ccc(CO)nc1C + ClCl	1.189
Cc1nc(CO)ccc1CCCl → C=Cc1ccc(CO)nc1C + Cl	0.562
Cc1nc(CO)ccc1C(C)Br → C=Cc1ccc(CO)nc1C + Br	0.714
CCc1ccc(CO)nc1C → C=Cc1ccc(CO)nc1C + [H][H]	1.243
CP(C)C(CC(C)(C)O)N=O → C=C(C)CC(N=O)P(C)C + O	0.567
CC(CBr)CC(N=O)P(C)C → C=C(C)CC(N=O)P(C)C + Br	0.639
C=C(C)C + CC(N=O)P(C)C → C=C(C)CC(N=O)P(C)C + C	-0.095
C=C(CCl)CC(N=O)P(C)C + Cl → C=C(C)CC(N=O)P(C)C + ClCl	1.194
CCOC(C=CCCl)C1CO1 → C=COC(C=CCCl)C1CO1 + [H][H]	1.230
ClCC=CC(OCCBr)C1CO1 → C=COC(C=CCCl)C1CO1 + Br	0.560
C=COC(C1CO1)C(Br)C(Br)CCl → C=COC(C=CCCl)C1CO1 + BrBr	1.096
C=COC(CCCCl)C1CO1 → C=COC(C=CCCl)C1CO1 + [H][H]	1.314
COc1cc(OC(C)O)ccn1 + Cl → COc1cc(OC(C)Cl)ccn1 + O	0.023
CC + COc1cc(OCCl)ccn1 → COc1cc(OC(C)Cl)ccn1 + C	-0.361
COc1cc(OC(C)(Cl)Cl)ccn1 + Cl → COc1cc(OC(C)Cl)ccn1 + ClCl	1.107
COc1cc(OC(C)Cl)c(Cl)cn1 + Cl → COc1cc(OC(C)Cl)ccn1 + ClCl	1.138